## Reaction enthalpies from bond strengths (computed, gas phase, 298.15 K, bond dissociation enthalpies in kJ/mol, ±1.8 kJ/mol)

CCC(Cl)C(C)=O + hydrogen, [H][H] -> CC(=O)CCl + ethane, CC: ΔH -29 kJ/mol
  broken: C-C in CCC(Cl)C(C)=O 333, H-H in hydrogen, [H][H] 435
  formed: C-H in CC(=O)CCl 374, C-H in ethane, CC 423